Heats of reaction (computed, gas phase, 298.15 K, machine-learned potential, ±4 kJ/mol)

| reaction | ΔH (kJ/mol) | ΔG (kJ/mol) |
| --- | --- | --- |
| Fc1ccc(C2CC2C=Cc2ccncc2)cc1 + BrBr ⇌ Fc1ccc(C2CC2C(Br)C(Br)c2ccncc2)cc1 | -104.3 | -50.4 |
| Fc1ccc(C2CC2C=Cc2ccncc2)cc1 + ClCl ⇌ Fc1ccc(C2CC2C=Cc2ccnc(Cl)c2)cc1 + Cl | -128.4 | -126.3 |
| Fc1ccc(C2CC2C=Cc2ccncc2)cc1 + Br ⇌ Fc1ccc(C2CC2C(Br)Cc2ccncc2)cc1 | -63.3 | -17.9 |
| Fc1ccc(C2CC2C=Cc2ccncc2)cc1 + ClCl ⇌ Fc1ccc(C2CC2(Cl)C=Cc2ccncc2)cc1 + Cl | -116.3 | -109.7 |
| Fc1ccc(C2CC2C=Cc2ccncc2)cc1 + C ⇌ C=CC1CC1c1ccc(F)cc1 + Cc1ccncc1 | 31.1 | 16.4 |
| Fc1ccc(C2CC2C=Cc2ccncc2)cc1 + Br ⇌ Fc1ccc(C2CC2CC(Br)c2ccncc2)cc1 | -59.1 | -11.6 |
| Fc1ccc(C2CC2C=Cc2ccncc2)cc1 + [H][H] ⇌ Fc1ccc(C2CC2CCc2ccncc2)cc1 | -115.7 | -77.4 |
| Fc1ccc(C2CC2C=Cc2ccncc2)cc1 + O[N+](=O)[O-] ⇌ O=[N+]([O-])c1cc(C=CC2CC2c2ccc(F)cc2)ccn1 + O | -122.0 | -116.1 |